# Computed conformers (gas phase, atoms numbered as in the SMILES, hydrogens last, from a machine-learned potential, ±0.1 kcal/mol)

## O=C(O[C@@H]1CCCCCN1)c1ccc([C@@H](O)c2ncns2)c(F)c1

conformer: shape, energy above the lowest (kcal/mol)
1: O1-C2-O3-C4 0°; C2-O3-C4-C5 -169°; O1-C2-C11-C12 178°; C13-C14-C15-O16 -19°; C14-C15-O16-H40 124°; hydrogen bond O16-H···N18 2.02 Å, 0.00
2: O1-C2-O3-C4 5°; C2-O3-C4-C5 -155°; O1-C2-C11-C12 3°; C13-C14-C15-O16 -18°; C14-C15-O16-H40 120°; hydrogen bond O16-H···N18 2.02 Å, 1.31
3: O1-C2-O3-C4 2°; C2-O3-C4-C5 -84°; O1-C2-C11-C12 179°; C13-C14-C15-O16 -19°; C14-C15-O16-H40 122°; hydrogen bond O16-H···N18 2.02 Å, 1.53
4: O1-C2-O3-C4 1°; C2-O3-C4-C5 -84°; O1-C2-C11-C12 -179°; C13-C14-C15-O16 -19°; C14-C15-O16-H40 124°; hydrogen bond O16-H···N18 2.02 Å, 2.02
5: O1-C2-O3-C4 -3°; C2-O3-C4-C5 74°; O1-C2-C11-C12 1°; C13-C14-C15-O16 -18°; C14-C15-O16-H40 120°; hydrogen bond O16-H···N18 2.02 Å, 2.17

## O=C(O[C@@H]1CCCCCN1)c1ccc([C@H](O)c2ncns2)c(F)c1

1: O1-C2-O3-C4 1°; C2-O3-C4-C5 -167°; O1-C2-C11-C12 3°; C13-C14-C15-O16 -123°; C14-C15-O16-H40 -53°, 0.00
2: O1-C2-O3-C4 2°; C2-O3-C4-C5 -167°; O1-C2-C11-C12 3°; C13-C14-C15-O16 -113°; C14-C15-O16-H40 -138°; hydrogen bond O16-H···N18 2.11 Å, 0.35
3: O1-C2-O3-C4 -1°; C2-O3-C4-C5 -169°; O1-C2-C11-C12 178°; C13-C14-C15-O16 17°; C14-C15-O16-H40 -117°; hydrogen bond O16-H···N18 2.02 Å, 1.74
4: O1-C2-O3-C4 1°; C2-O3-C4-C5 -82°; O1-C2-C11-C12 0°; C13-C14-C15-O16 -116°; C14-C15-O16-H40 -139°; hydrogen bond O16-H···N18 2.12 Å, 1.93
5: O1-C2-O3-C4 2°; C2-O3-C4-C5 -83°; O1-C2-C11-C12 0°; C13-C14-C15-O16 18°; C14-C15-O16-H40 -120°; hydrogen bond O16-H···N18 2.02 Å, 3.34

## COC(=O)[C@@H]1OCCCC[C@H]1NC(=O)NC(=O)c1nnsn1

1: C1-O2-C3-O4 -1°; O2-C3-C5-O6 -94°; C10-C11-N12-C13 56°; C11-N12-C13-O14 -1°; N12-C13-N15-C16 -2°; hydrogen bond N12-H···O17 1.92 Å, 0.00
2: C1-O2-C3-O4 1°; O2-C3-C5-O6 66°; C10-C11-N12-C13 61°; C11-N12-C13-O14 -9°; N12-C13-N15-C16 -9°; hydrogen bond N12-H···O17 1.91 Å, 0.76
3: C1-O2-C3-O4 2°; O2-C3-C5-O6 58°; C10-C11-N12-C13 60°; C11-N12-C13-O14 -7°; N12-C13-N15-C16 -5°; hydrogen bond N12-H···O17 1.90 Å, 1.14
4: C1-O2-C3-O4 1°; O2-C3-C5-O6 63°; C10-C11-N12-C13 64°; C11-N12-C13-O14 -9°; N12-C13-N15-C16 -8°; hydrogen bond N12-H···O17 1.90 Å, 1.34
5: C1-O2-C3-O4 0°; O2-C3-C5-O6 22°; C10-C11-N12-C13 -77°; C11-N12-C13-O14 9°; N12-C13-N15-C16 168°; hydrogen bond N12-H···O4 2.11 Å; hydrogen bond N15-H···N19 2.19 Å, 7.07

## CSCN(C)/C=C/NC(C)=O

1: C1-S2-C3-N4 -82°; S2-C3-N4-C5 -66°; C3-N4-C6-C7 -146°; C6-C7-N8-C9 -21°; C7-N8-C9-C10 -179°, 0.00
2: C1-S2-C3-N4 -76°; S2-C3-N4-C5 -62°; C3-N4-C6-C7 -145°; C6-C7-N8-C9 180°; C7-N8-C9-C10 -178°, 0.00
3: C1-S2-C3-N4 63°; S2-C3-N4-C5 -160°; C3-N4-C6-C7 143°; C6-C7-N8-C9 -178°; C7-N8-C9-C10 178°, 1.00
4: C1-S2-C3-N4 -176°; S2-C3-N4-C5 70°; C3-N4-C6-C7 146°; C6-C7-N8-C9 -179°; C7-N8-C9-C10 -178°, 1.72
5: C1-S2-C3-N4 79°; S2-C3-N4-C5 63°; C3-N4-C6-C7 144°; C6-C7-N8-C9 -176°; C7-N8-C9-C10 0°, 1.76